Electron affinities of radicals (calculated, gas phase, 298.15 K, from a machine-learned potential, ±0.4 kcal/mol)

radical,anion,electron affinity (kcal/mol)
CCS[CH]C(C)=O,CCS[CH-]C(C)=O,42.4
[CH2]C(=O)CSCC,[CH2-]C(=O)CSCC,47.2